## Calculated acidities (isolated molecules, 298.15 K, from a machine-learned potential, ±0.5 kcal/mol)

### COCC(N)C[N+](=O)[O-]

ion formed: atom, deprotonation enthalpy (kcal/mol)
- COCC(N)[CH-][N+](=O)[O-]: C, 352.2
- COCC([NH-])C[N+](=O)[O-]: N, 378.2

### CS(=O)(=O)CC(N)CF

- CS(=O)(=O)[CH-]C(N)CF: C, 360.0
- [CH2-]S(=O)(=O)CC(N)CF: C, 361.3
- CS(=O)(=O)CC([NH-])CF: N, 370.2

### CSCC(N)CC(=O)O

- CSCC(N)CC(=O)[O-]: O, 338.3
- CSCC(N)[CH-]C(=O)O: C, 362.0

### CSCC(N)CC(C)C

- CSCC([NH-])CC(C)C: N, 387.6

### CSCC(N)CCN

- CSCC([NH-])CCN: N, 383.1
- CSCC(N)CC[NH-]: N, 386.7

### CSCC(N)CCO

- CSCC(N)CC[O-]: O, 367.7
- CSCC([NH-])CCO: N, 373.3

### CSCC(N)CF

- CSCC([NH-])CF: N, 382.0

### CSCC(N)CN

- CSCC([NH-])CN: N, 385.0
- CSCC(N)C[NH-]: N, 387.6

### CSCC(N)CS

- CSCC(N)C[S-]: S, 345.7

### CSCC(N)CSC

- CSCC([NH-])CSC: N, 383.7

### CSCC(N)C[N+](=O)[O-]

- CSCC(N)[CH-][N+](=O)[O-]: C, 348.1
- CSCC([NH-])C[N+](=O)[O-]: N, 373.6